Computed positions (Å), a relaxed molecule. Atoms in the order of the SMILES, hydrogens last

# C[C@H](O)/C=C\C(=O)Cl

atom	x (Å)	y (Å)	z (Å)
C1	1.975	0.108	0.948
C2	0.578	-0.272	0.518
O3	0.595	-1.654	0.196
C4	0.138	0.546	-0.677
C5	-1.115	0.664	-1.141
C6	-2.247	-0.033	-0.520
O7	-2.207	-0.971	0.218
Cl8	-3.813	0.664	-0.984
H9	2.681	-0.099	0.143
H10	2.266	-0.474	1.819
H11	2.027	1.167	1.197
H12	-0.123	-0.095	1.338
H13	-0.326	-1.931	0.141
H14	0.913	1.087	-1.206
H15	-1.342	1.292	-1.988